**Bonds broken and formed (computed, isolated molecules, 298.15 K, bond dissociation enthalpies in kJ/mol, ±2 kJ/mol)**

CC(=O)ON=CC(C)C + bromine (BrBr) -> hydrogen bromide (Br) + CC(=O)ON=CC(C)(C)Br
Broken: H-C in CC(=O)ON=CC(C)C 345, Br-Br in bromine (BrBr) 192
Formed: H-Br in hydrogen bromide (Br) 365, C-Br in CC(=O)ON=CC(C)(C)Br 227
ΔH = 537 - 592 = -55 kJ/mol